Calculated deprotonation enthalpies (gas phase, 298.15 K, from a machine-learned potential, ±0.02 eV)

COC(=O)COc1cccc(C(C)(C)C)c1

ion formed	atom	deprotonation enthalpy (eV)
COC(=O)[CH-]Oc1cccc(C(C)(C)C)c1	C	15.777

CC1CCC(=O)C(C(=O)O)C1

ion formed	atom	deprotonation enthalpy (eV)
CC1CCC(=O)[C-](C(=O)O)C1	C	14.312
CC1CCC(=O)C(C(=O)[O-])C1	O	14.527

CC(=O)Nc1cccc(NC(=O)CC(=O)O)c1

ion formed	atom	deprotonation enthalpy (eV)
CC(=O)Nc1cccc(NC(=O)CC(=O)[O-])c1	O	14.014
CC(=O)Nc1cccc([N-]C(=O)CC(=O)O)c1	N	14.260
CC(=O)Nc1cccc(NC(=O)[CH-]C(=O)O)c1	C	14.357
CC(=O)[N-]c1cccc(NC(=O)CC(=O)O)c1	N	14.858
[CH2-]C(=O)Nc1cccc(NC(=O)CC(=O)O)c1	C	15.662

NCCCCC(=O)O

ion formed	atom	deprotonation enthalpy (eV)
NCCCCC(=O)[O-]	O	14.759
NCCC[CH-]C(=O)O	C	15.914